Calculated conformers (isolated molecules, atoms numbered as in the SMILES, hydrogens last, ±0.1 kcal/mol)

C[C@@H]1CC[C@@H]1/C=C(\OC(F)(F)F)c1[nH]ccc1[C@@H](N)S:

{"conformer": "1", "shape": "C4-C5-C6-C7 34°; C6-C7-O8-C9 96°; C7-O8-C9-F10 -59°; C6-C7-C13-N14 148°; C16-C17-C18-N19 -93°", "energy_above_the_lowest_kcal_per_mol": 0.00}
{"conformer": "2", "shape": "C4-C5-C6-C7 141°; C6-C7-O8-C9 98°; C7-O8-C9-F10 179°; C6-C7-C13-N14 -33°; C16-C17-C18-N19 -11°", "energy_above_the_lowest_kcal_per_mol": 1.94}
{"conformer": "3", "shape": "C4-C5-C6-C7 40°; C6-C7-O8-C9 95°; C7-O8-C9-F10 61°; C6-C7-C13-N14 148°; C16-C17-C18-N19 131°", "energy_above_the_lowest_kcal_per_mol": 2.06}
{"conformer": "4", "shape": "C4-C5-C6-C7 -161°; C6-C7-O8-C9 -98°; C7-O8-C9-F10 177°; C6-C7-C13-N14 -151°; C16-C17-C18-N19 -130°", "energy_above_the_lowest_kcal_per_mol": 2.59}
{"conformer": "5", "shape": "C4-C5-C6-C7 -180°; C6-C7-O8-C9 -122°; C7-O8-C9-F10 46°; C6-C7-C13-N14 70°; C16-C17-C18-N19 128°", "energy_above_the_lowest_kcal_per_mol": 3.93}

C[C@@H]1CC[C@H]1/C=C(/OC(F)(F)F)c1[nH]ccc1[C@@H](N)S:

{"conformer": "1", "shape": "C4-C5-C6-C7 -129°; C6-C7-O8-C9 13°; C7-O8-C9-F10 -68°; C6-C7-C13-N14 -134°; C16-C17-C18-N19 -64°", "energy_above_the_lowest_kcal_per_mol": 0.00}
{"conformer": "2", "shape": "C4-C5-C6-C7 -136°; C6-C7-O8-C9 -27°; C7-O8-C9-F10 -50°; C6-C7-C13-N14 -50°; C16-C17-C18-N19 -33°", "energy_above_the_lowest_kcal_per_mol": 1.56}
{"conformer": "3", "shape": "C4-C5-C6-C7 -110°; C6-C7-O8-C9 112°; C7-O8-C9-F10 64°; C6-C7-C13-N14 118°; C16-C17-C18-N19 160°", "energy_above_the_lowest_kcal_per_mol": 2.32}
{"conformer": "4", "shape": "C4-C5-C6-C7 -134°; C6-C7-O8-C9 -133°; C7-O8-C9-F10 45°; C6-C7-C13-N14 83°; C16-C17-C18-N19 -50°", "energy_above_the_lowest_kcal_per_mol": 2.50}
{"conformer": "5", "shape": "C4-C5-C6-C7 -29°; C6-C7-O8-C9 117°; C7-O8-C9-F10 75°; C6-C7-C13-N14 -53°; C16-C17-C18-N19 -32°", "energy_above_the_lowest_kcal_per_mol": 2.61}

CC(C)(C)[C@@]1(CO)CCCC[C@@H]1[C@@H](CO)CS(C)(=O)=O:

{"conformer": "1", "shape": "C1-C2-C5-C6 -86°; C2-C5-C6-O7 61°; C5-C6-O7-H32 77°; C11-C12-C13-C14 -44°; C12-C13-C14-O15 84°; C2 on C5 equatorial; C6 on C5 axial; C13 on C12 equatorial; hydrogen bond O15-H···O19 2.00 Å", "energy_above_the_lowest_kcal_per_mol": 0.00}
{"conformer": "2", "shape": "C1-C2-C5-C6 158°; C2-C5-C6-O7 174°; C5-C6-O7-H32 179°; C11-C12-C13-C14 -51°; C12-C13-C14-O15 -137°; C2 on C5 equatorial; C6 on C5 axial; C13 on C12 equatorial; hydrogen bond O15-H···O20 1.99 Å", "energy_above_the_lowest_kcal_per_mol": 0.61}
{"conformer": "3", "shape": "C1-C2-C5-C6 -40°; C2-C5-C6-O7 -55°; C5-C6-O7-H32 180°; C11-C12-C13-C14 -38°; C12-C13-C14-O15 82°; hydrogen bond O15-H···O19 1.99 Å", "energy_above_the_lowest_kcal_per_mol": 1.65}
{"conformer": "4", "shape": "C1-C2-C5-C6 170°; C2-C5-C6-O7 177°; C5-C6-O7-H32 -60°; C11-C12-C13-C14 -24°; C12-C13-C14-O15 -78°; C2 on C5 equatorial; C6 on C5 axial; C13 on C12 equatorial; hydrogen bond O15-H···O7 1.86 Å", "energy_above_the_lowest_kcal_per_mol": 4.90}
{"conformer": "5", "shape": "C1-C2-C5-C6 -82°; C2-C5-C6-O7 57°; C5-C6-O7-H32 79°; C11-C12-C13-C14 -61°; C12-C13-C14-O15 -151°; C2 on C5 axial; C6 on C5 equatorial; C13 on C12 axial; hydrogen bond O15-H···O20 1.91 Å", "energy_above_the_lowest_kcal_per_mol": 5.34}